Enthalpies of homolysis (calculated, isolated molecules, 298.15 K, machine-learned potential, ±0.6 kcal/mol):

**C#CC(CC(C)=O)C(=O)NCC(F)(F)F**

bond	radicals formed	enthalpy of homolysis (kcal/mol)
C-C	[C]#C + CC(=O)C[CH]C(=O)NCC(F)(F)F	119.4
C-C	C#C[CH]C(=O)NCC(F)(F)F + [CH2]C(C)=O	71.1
C-C	C#CC([CH2])C(=O)NCC(F)(F)F + C[C]=O (acetyl radical)	86.0
C-C	C#CC(C[C]=O)C(=O)NCC(F)(F)F + [CH3] (methyl radical)	86.0
C-C	C#C[CH]CC(C)=O + O=[C]NCC(F)(F)F	79.1
C-N	C#CC([C]=O)CC(C)=O + [NH]CC(F)(F)F	101.0
C-N	C#CC(CC(C)=O)C([NH])=O + [CH2]C(F)(F)F	99.4
C-C	C#CC(CC(C)=O)C(=O)N[CH2] + F[C](F)F	92.8
C-F	C#CC(CC(C)=O)C(=O)NC[C](F)F + [F] (fluorine atom)	127.9
C-H	[C]#CC(CC(C)=O)C(=O)NCC(F)(F)F + [H] (hydrogen atom)	133.7
C-H	C#C[C](CC(C)=O)C(=O)NCC(F)(F)F + [H] (hydrogen atom)	84.4
C-H	C#CC([CH]C(C)=O)C(=O)NCC(F)(F)F + [H] (hydrogen atom)	93.9
C-H	C#CC(CC([CH2])=O)C(=O)NCC(F)(F)F + [H] (hydrogen atom)	96.5
N-H	C#CC(CC(C)=O)C(=O)[N]CC(F)(F)F + [H] (hydrogen atom)	109.6
C-H	C#CC(CC(C)=O)C(=O)N[CH]C(F)(F)F + [H] (hydrogen atom)	95.1

**C#CC(CCO)C(=O)NCC(C)=O**

bond	radicals formed	enthalpy of homolysis (kcal/mol)
C-C	[C]#C + CC(=O)CNC(=O)[CH]CCO	116.9
C-C	C#C[CH]C(=O)NCC(C)=O + [CH2]CO	76.6
C-C	C#CC([CH2])C(=O)NCC(C)=O + [CH2]O	88.9
C-O	C#CC(C[CH2])C(=O)NCC(C)=O + [OH] (hydroxyl radical)	96.1
C-C	C#C[CH]CCO + CC(=O)CN[C]=O	76.7
C-N	C#CC([C]=O)CCO + CC(=O)C[NH]	101.0
C-N	C#CC(CCO)C([NH])=O + [CH2]C(C)=O	93.7
C-C	C#CC(CCO)C(=O)N[CH2] + C[C]=O (acetyl radical)	76.8
C-C	C#CC(CCO)C(=O)NC[C]=O + [CH3] (methyl radical)	86.7
C-H	[C]#CC(CCO)C(=O)NCC(C)=O + [H] (hydrogen atom)	132.8
C-H	C#C[C](CCO)C(=O)NCC(C)=O + [H] (hydrogen atom)	81.8
C-H	C#CC([CH]CO)C(=O)NCC(C)=O + [H] (hydrogen atom)	97.9
C-H	C#CC(C[CH]O)C(=O)NCC(C)=O + [H] (hydrogen atom)	91.6
O-H	C#CC(CC[O])C(=O)NCC(C)=O + [H] (hydrogen atom)	106.2
N-H	C#CC(CCO)C(=O)[N]CC(C)=O + [H] (hydrogen atom)	112.7
C-H	C#CC(CCO)C(=O)N[CH]C(C)=O + [H] (hydrogen atom)	82.8
C-H	C#CC(CCO)C(=O)NCC([CH2])=O + [H] (hydrogen atom)	96.3